## Calculated enthalpies of isomers of C8H14BrClO3 (isolated molecules, 298.15 K, ±2 kJ/mol)

isomer,ΔH relative to the lowest isomer listed (kJ/mol)
CO[C@@H](CO)[C@H]1O[C@@H](Cl)[C@@H](C)[C@@H]1Br,0.0
CCO[C@@H]1CCO[C@H](Br)[C@@H](Cl)CO1,28.6